Enthalpies of isomers (computed, gas phase, 298.15 K, ±1 kJ/mol):

**C13H18N2O4**

isomer,ΔH relative to the lowest isomer listed (kJ/mol)
C#C/C(=C/[C@@]1(C)COC[C@H]1C(N)=O)N(C)C(=O)OC,0.0
C#C/C(=C/[C@@]1(C)COC[C@@H]1C(N)=O)N(C)C(=O)OC,2.6
C#C/C(=C\[C@@]1(C)COC[C@@H]1C(N)=O)N(C)C(=O)OC,3.0
C#C/C(=C\[C@@]1(C)COC[C@H]1C(N)=O)N(C)C(=O)OC,10.8

**C5H11NO2**

isomer,ΔH relative to the lowest isomer listed (kJ/mol)
CN(C)/C=C/COO,0.0
CN(C)/C=C\COO,9.6